**Bonds broken and formed (computed, isolated molecules, 298.15 K, bond dissociation enthalpies in kcal/mol, from a machine-learned potential, ±0.6 kcal/mol)**

C=Cc1c([Si](C)(C)C)cnc2c(CC)nsc12 + hydrogen, [H][H] → C=Cc1c([Si](C)(C)C)cnc2c(C)nsc12 + methane, C: ΔH -10.6 kcal/mol
  broken: C-C in C=Cc1c([Si](C)(C)C)cnc2c(CC)nsc12 78.5, H-H in hydrogen, [H][H] 104.1
  formed: C-H in C=Cc1c([Si](C)(C)C)cnc2c(C)nsc12 88.5, C-H in methane, C 104.7